Isomers of C7H15Cl, computed (isolated molecules, 298.15 K, ±1.5 kJ/mol)

isomer       relative enthalpy (kJ/mol)
CC(C)CCCCCl  0.0
CCCCCCCCl    5.4